Reaction energies, calculated (gas phase, 298.15 K, from a machine-learned potential, ±0.03 eV):

reaction	type	heat of reaction (eV)	ΔG (eV)
CN(CB(O)O)C(=O)Cc1ccc(Cl)cc1 + ClCl ⇌ CN(CB(O)O)C(=O)Cc1ccc(Cl)cc1Cl + Cl	chlorination of the aromatic ring	-1.263	-1.224
CN(CB(O)O)C(=O)Cc1ccc(Cl)cc1 + ClCl ⇌ CN(CB(O)O)C(=O)C(Cl)c1ccc(Cl)cc1 + Cl	chlorination of a saturated carbon	-1.068	-1.040
CN(CB(O)O)C(=O)Cc1ccc(Cl)cc1 + ClCl ⇌ CN(CB(O)O)C(=O)Cc1ccc(Cl)c(Cl)c1 + Cl	chlorination of the aromatic ring	-1.109	-1.085
CN(CB(O)O)C(=O)Cc1ccc(Cl)cc1 + ClCl ⇌ O=C(Cc1ccc(Cl)cc1)N(CCl)CB(O)O + Cl	chlorination of a saturated carbon	-1.254	-1.219
CN(CB(O)O)C(=O)Cc1ccc(Cl)cc1 + C ⇌ CCc1ccc(Cl)cc1 + CN(C=O)CB(O)O	exchange of groups with methane	0.274	0.133
CN(CB(O)O)C(=O)Cc1ccc(Cl)cc1 + O[N+](=O)[O-] ⇌ CN(CB(O)O)C(=O)Cc1ccc(Cl)c([N+](=O)[O-])c1 + O	nitration of the aromatic ring with nitric acid	-0.997	-0.924
CN(CB(O)O)C(=O)Cc1ccc(Cl)cc1 + C ⇌ CC(=O)N(C)CB(O)O + Cc1ccc(Cl)cc1	exchange of groups with methane	0.099	-0.069
CN(CB(O)O)C(=O)Cc1ccc(Cl)cc1 + O[N+](=O)[O-] ⇌ CN(CB(O)O)C(=O)Cc1ccc(Cl)cc1[N+](=O)[O-] + O	nitration of the aromatic ring with nitric acid	-1.200	-1.110
CC(=O)NCC(=O)c1cccc(Br)c1 + ClCl ⇌ CC(=O)NCC(=O)c1cc(Br)ccc1Cl + Cl	chlorination of the aromatic ring	-1.051	-1.005
CC(=O)NCC(=O)c1cccc(Br)c1 + ClCl ⇌ CC(=O)NCC(=O)c1cc(Cl)cc(Br)c1 + Cl	chlorination of the aromatic ring	-1.210	-1.186
CC(=O)NCC(=O)c1cccc(Br)c1 + O ⇌ CC(=O)O + NCC(=O)c1cccc(Br)c1	hydrolysis of the C(=O)-N bond	0.288	0.210
CC(=O)NCC(=O)c1cccc(Br)c1 + C#N ⇌ CC(=O)NCC(O)(C#N)c1cccc(Br)c1	addition of hydrogen cyanide to the carbonyl group	-0.465	0.067
CC(=O)NCC(=O)c1cccc(Br)c1 + C ⇌ CCNC(C)=O + O=Cc1cccc(Br)c1	exchange of groups with methane	0.415	0.292
CC(=O)NCC(=O)c1cccc(Br)c1 + [H][H] ⇌ CC(=O)NCC(O)c1cccc(Br)c1	hydrogenation of the C=O bond	-0.652	-0.226
CC(=O)NCC(=O)c1cccc(Br)c1 + Cl ⇌ CC(=O)NCC(=O)c1cccc(Cl)c1 + Br	exchange of bromine for chlorine	0.045	0.042
CC(=O)NCC(=O)c1cccc(Br)c1 + C ⇌ CC(=O)c1cccc(Br)c1 + CNC(C)=O	exchange of groups with methane	0.226	0.080
OCOc1nnn[nH]1 ⇌ O=COc1nnn[nH]1 + [H][H]	loss of hydrogen from the alcohol	0.617	0.237
OCOc1nnn[nH]1 + ClCl ⇌ OC(Cl)Oc1nnn[nH]1 + Cl	chlorination of a saturated carbon	-1.278	-1.249
N#CC(N)C(=O)OCC(=O)O + C ⇌ CC#N + NCC(=O)OCC(=O)O	exchange of groups with methane	-0.151	-0.220
N#CC(N)C(=O)OCC(=O)O + ClCl ⇌ N#CC(N)C(=O)OC(Cl)C(=O)O + Cl	chlorination of a saturated carbon	-1.004	-0.973
N#CC(N)C(=O)OCC(=O)O + O ⇌ N#CC(N)C(=O)O + O=C(O)CO	hydrolysis of the C(=O)-O bond	0.076	0.003
N#CC(N)C(=O)OCC(=O)O + C ⇌ C#N + CC(N)C(=O)OCC(=O)O	exchange of groups with methane	0.082	0.068
N#CC(N)C(=O)OCC(=O)O + CN ⇌ CNC(=O)COC(=O)C(N)C#N + O	condensation of the acid with methylamine	-0.408	-0.378
N#CC(N)C(=O)OCC(=O)O + ClCl ⇌ N#CC(N)(Cl)C(=O)OCC(=O)O + Cl	chlorination of a saturated carbon	-1.140	-1.092
N#CC(N)C(=O)OCC(=O)O + CO ⇌ COC(=O)COC(=O)C(N)C#N + O	esterification with methanol	-0.236	-0.178
N#CC(N)C(=O)OCC(=O)O ⇌ COC(=O)C(N)C#N + O=C=O	loss of carbon dioxide	-0.360	-0.835